Conformers of C[Si](C)(C)[C@@H]1CCCC[C@@H](B(O)O)[C@H]1CCCl (computed, isolated molecules, atoms numbered as in the SMILES, hydrogens last, ±0.4 kJ/mol):

conformer: shape, relative energy (kJ/mol)
1: C1-Si2-C5-C6 72°; C9-C10-B11-O12 14°; C10-B11-O12-H37 179°; C10-B11-O13-H38 -174°; C10-C14-C15-C16 -54°, 0.00
2: C1-Si2-C5-C6 -164°; C9-C10-B11-O12 -159°; C10-B11-O12-H37 -175°; C10-B11-O13-H38 177°; C10-C14-C15-C16 -154°, 1.08
3: C1-Si2-C5-C6 74°; C9-C10-B11-O12 -12°; C10-B11-O12-H37 -178°; C10-B11-O13-H38 176°; C10-C14-C15-C16 -56°, 3.83
4: C1-Si2-C5-C6 -60°; C9-C10-B11-O12 58°; C10-B11-O12-H37 180°; C10-B11-O13-H38 -179°; C10-C14-C15-C16 -60°, 12.71